Bond dissociation enthalpies of Fc1ccc(C=CCCl)cc1, computed (gas phase, 298.15 K, ±0.5 kcal/mol)

| bond | radicals formed | bond dissociation enthalpy (kcal/mol) |
| --- | --- | --- |
| C-F | [F] + ClCC=Cc1cc[c]cc1 | 126.7 |
| C-C | Fc1cc[c]cc1 + [CH]=CCCl | 117.9 |
| C-H | Fc1[c]cc(C=CCCl)cc1 + [H] | 115.2 |
| C-H | Fc1c[c]c(C=CCCl)cc1 + [H] | 112.5 |
| C-H | Fc1ccc(C=[C]CCl)cc1 + [H] | 108.3 |
| C-H | Fc1ccc([C]=CCCl)cc1 + [H] | 104.6 |
| C-C | [CH]=Cc1ccc(F)cc1 + [CH2]Cl | 99.3 |
| C-H | Fc1ccc(C=C[CH]Cl)cc1 + [H] | 80.0 |
| C-Cl | [CH2]C=Cc1ccc(F)cc1 + [Cl] | 65.2 |